# Electron affinities of radicals, computed (gas phase, 298.15 K, ±0.02 eV)

radical	anion	electron affinity (eV)
[O]C(=O)OCc1ccccc1	O=C([O-])OCc1ccccc1	3.795